Conformers (calculated, isolated molecules, atoms numbered as in the SMILES, hydrogens last, ±0.004 eV):

CC[C@H]1CCC(=O)[C@@H](SC)C1

conformer: shape | relative energy (eV)
1: C1-C2-C3-C4 173°; C6-C8-S9-C10 -64° | 0.000
2: C1-C2-C3-C4 63°; C6-C8-S9-C10 -65° | 0.001
3: C1-C2-C3-C4 173°; C6-C8-S9-C10 65° | 0.022
4: C1-C2-C3-C4 63°; C6-C8-S9-C10 65° | 0.023
5: C1-C2-C3-C4 -63°; C6-C8-S9-C10 -65° | 0.036

CC[C@H]1CCC(=O)[C@H]([N+](=O)[O-])C1

1: C1-C2-C3-C4 173°; C6-C8-N9-O10 19° | 0.000
2: C1-C2-C3-C4 64°; C6-C8-N9-O10 19° | 0.001
3: C1-C2-C3-C4 -63°; C6-C8-N9-O10 -163° | 0.036
4: C1-C2-C3-C4 177°; C6-C8-N9-O10 -87° | 0.057
5: C1-C2-C3-C4 62°; C6-C8-N9-O10 92° | 0.058

CC[C@H]1CCC(=O)[C@H](c2ccccc2)C1

1: C1-C2-C3-C4 177°; C6-C8-C9-C10 -56° | 0.000
2: C1-C2-C3-C4 62°; C6-C8-C9-C10 -56° | 0.004
3: C1-C2-C3-C4 176°; C6-C8-C9-C10 123° | 0.087
4: C1-C2-C3-C4 -65°; C6-C8-C9-C10 -39° | 0.100
5: C1-C2-C3-C4 58°; C6-C8-C9-C10 -52° | 0.102

CC[C@H]1CCC(=O)[C@@H](c2ccccc2)C1

1: C1-C2-C3-C4 173°; C6-C8-C9-C10 56° | 0.000
2: C1-C2-C3-C4 63°; C6-C8-C9-C10 -126° | 0.001
3: C1-C2-C3-C4 -63°; C6-C8-C9-C10 -126° | 0.036
4: C1-C2-C3-C4 -63°; C6-C8-C9-C10 -82° | 0.070
5: C1-C2-C3-C4 179°; C6-C8-C9-C10 -131° | 0.157